Computed electron affinities of radicals (isolated molecules, 298.15 K, ±0.5 kcal/mol)

radical: anion, electron affinity (kcal/mol)
C=C(Br)C1CC(Cl)N1C([S])NC: C=C(Br)C1CC(Cl)N1C([S-])NC, 66.1